Calculated tautomeric equilibria (gas phase, 298.15 K, ±0.5 kcal/mol)

| tautomer A | tautomer B | ΔH (A to B) (kcal/mol) | ΔG (A to B) (kcal/mol) |
| --- | --- | --- | --- |
| OC=CC=COC(F)(F)F | O=CCC=COC(F)(F)F | -3.7 | -4.1 |
| OC=CC=COc1ccccc1 | O=CCC=COc1ccccc1 | -5.2 | -5.3 |
| OC=CC=C[SiH3] | O=CCC=C[SiH3] | -2.7 | -3.3 |